Geometry of CC(C)(C/C=C\[C@@]12CCCC[C@@H]1OCC2)Oc1onc(NN)c1F, C17H26FN3O3, computed (gas phase, Å, at the energy minimum):

Rotational constants (GHz): 0.412, 0.115, 0.106

50
CC(C)(C/C=C\[C@@]12CCCC[C@@H]1OCC2)Oc1onc(NN)c1F C17H26FN3O3
H 4.402 -0.075 -1.540
O -3.079 -0.973 0.419
C -0.894 -0.497 -0.597
C -2.402 -0.255 -0.676
H 0.522 4.468 -0.686
H -2.574 -0.081 -2.804
C -2.959 -0.722 -2.010
F -2.046 -2.214 2.992
H -3.849 1.306 -0.423
C 3.080 1.670 0.380
H -0.996 -6.253 0.919
H -2.676 -1.749 -2.222
H 2.515 2.825 2.072
H 2.325 4.999 0.958
H 1.713 2.643 -1.857
H -2.384 1.520 0.549
H 2.315 -0.791 -0.776
H 4.080 3.249 1.399
H -4.045 -0.651 -2.004
O -2.830 -3.163 -0.281
C 3.056 2.983 1.135
H -2.343 1.824 -1.194
C 2.387 4.100 0.344
H 1.130 0.906 1.862
C 1.740 1.230 -0.233
C 2.251 0.190 -1.247
H 1.604 0.104 -2.119
N -1.404 -6.412 1.836
C -2.297 -2.796 1.820
H -2.254 -6.937 1.681
C -2.148 -4.172 1.518
H -0.791 -0.359 1.595
H -0.711 -1.566 -0.746
C 1.000 3.668 -0.119
H 0.116 2.117 -1.342
H 3.429 0.870 1.050
H -1.144 -4.870 3.109
N -1.781 -5.167 2.389
H 0.365 3.469 0.750
C -0.276 -0.047 0.693
H 2.998 4.343 -0.528
C 3.649 0.711 -1.628
C 0.835 0.681 0.842
H 3.688 1.114 -2.639
H -0.442 0.011 -1.448
C -2.767 1.191 -0.415
C 1.101 2.416 -0.979
C -2.720 -2.220 0.672
O 3.957 1.776 -0.730
N -2.444 -4.413 0.261